## Bonds broken and formed, computed (gas phase, 298.15 K, bond dissociation enthalpies in kcal/mol, ±0.5 kcal/mol)

NCC=CC(F)(F)F + Cl (hydrogen chloride) -> NC(Cl)C=CC(F)(F)F + [H][H] (hydrogen): ΔH 10.6 kcal/mol
  broken: C-H in NCC=CC(F)(F)F 78.0, Cl-H in Cl (hydrogen chloride) 103.0
  formed: C-Cl in NC(Cl)C=CC(F)(F)F 66.3, H-H in [H][H] (hydrogen) 104.1

NCC=CC(N)=O + CCl (chloromethane) -> CC=CC(N)=O + NCCl: ΔH -6.2 kcal/mol
  broken: C-C in NCC=CC(N)=O 94.5, C-Cl in CCl (chloromethane) 83.6
  formed: C-C in CC=CC(N)=O 102.4, C-Cl in NCCl 81.9

NCC=CCC(F)(F)F + N (ammonia) -> NN (hydrazine) + CC=CCC(F)(F)F: ΔH 25.2 kcal/mol
  broken: N-C in NCC=CCC(F)(F)F 71.2, N-H in N (ammonia) 107.2
  formed: N-N in NN (hydrazine) 65.4, C-H in CC=CCC(F)(F)F 87.8

NCC=CCCO + Br (hydrogen bromide) -> NBr + CC=CCCO: ΔH 19.0 kcal/mol
  broken: N-C in NCC=CCCO 71.6, Br-H in Br (hydrogen bromide) 87.2
  formed: N-Br in NBr 52.1, C-H in CC=CCCO 87.7